Calculated positions (Å) and forces (eV/Å, ±0.009), one bond to hydrogen stretched or pressed. Atoms in the order of the SMILES, hydrogens last

molecule,bond,relaxed length (Å),length (Å),"force on H, away from its neighbour (eV/Å)",energy above the relaxed shape (eV)
C#C[C@@H]1CC[C@H](c2ccccc2)CC1,C4–H17,1.092,1.421,-4.303,0.957
CC(=O)C[C@](O)(C#N)[C@H]1CO1,C1–H14,1.090,1.199,-2.672,0.163
N#CC/C=C\OC[N+](=O)[O-],C3–H12,1.091,1.418,-4.389,0.976

## C#C[C@@H]1CC[C@H](c2ccccc2)CC1

atom,x (Å),y (Å),z (Å),Fx (eV/Å),Fy (eV/Å),Fz (eV/Å)
C1,2.012,3.376,0.758,0.004,-0.041,0.019
C2,2.033,2.276,1.255,0.025,0.001,-0.099
C3,2.047,0.936,1.847,0.027,-0.348,0.207
C4,2.461,-0.119,0.810,0.322,-2.867,1.548
C5,1.405,-0.282,-0.278,0.055,-0.363,0.243
C6,0.040,-0.639,0.318,-0.027,-0.036,0.019
C7,-1.007,-0.828,-0.749,-0.006,0.036,-0.031
C8,-1.369,0.222,-1.597,-0.023,-0.019,-0.007
C9,-2.335,0.044,-2.580,0.039,0.026,0.012
C10,-2.956,-1.190,-2.736,-0.008,-0.034,0.018
C11,-2.606,-2.243,-1.900,-0.006,0.027,-0.020
C12,-1.639,-2.059,-0.917,0.008,-0.059,0.037
C13,-0.378,0.415,1.348,-0.003,0.038,-0.016
C14,0.675,0.579,2.436,-0.020,-0.012,0.032
H15,2.006,4.348,0.331,-0.006,0.009,-0.005
H16,2.784,0.942,2.653,-0.010,0.004,-0.015
H17,2.633,-1.356,1.487,-0.505,3.752,-2.046
H18,3.421,0.153,0.371,0.048,-0.285,0.151
H19,1.711,-1.054,-0.985,-0.002,0.014,-0.002
H20,1.319,0.651,-0.839,0.056,0.071,0.026
H21,0.147,-1.593,0.847,0.029,0.023,-0.023
H22,-0.892,1.188,-1.489,0.002,0.012,0.002
H23,-2.601,0.870,-3.225,-0.004,0.002,-0.006
H24,-3.707,-1.329,-3.501,-0.012,0.002,-0.013
H25,-3.083,-3.207,-2.013,0.005,-0.001,0.006
H26,-1.370,-2.884,-0.267,-0.006,0.028,-0.020
H27,-1.337,0.137,1.790,0.010,-0.003,-0.004
H28,-0.526,1.373,0.842,-0.008,-0.015,0.013
H29,0.370,1.343,3.151,-0.005,0.014,-0.007
H30,0.780,-0.361,2.986,0.020,0.023,-0.020

## CC(=O)C[C@](O)(C#N)[C@H]1CO1

atom,x (Å),y (Å),z (Å),Fx (eV/Å),Fy (eV/Å),Fz (eV/Å)
C1,2.240,1.869,1.207,-1.518,1.649,0.804
C2,1.500,0.583,0.987,-0.067,0.078,0.046
O3,1.915,-0.478,1.410,0.012,0.027,0.001
C4,0.196,0.674,0.223,-0.008,-0.003,-0.022
C5,-0.267,-0.661,-0.370,-0.014,-0.004,-0.011
O6,-0.406,-1.646,0.615,0.011,0.000,0.002
C7,0.698,-1.089,-1.418,-0.021,0.009,0.030
N8,1.449,-1.380,-2.247,0.016,-0.011,-0.027
C9,-1.611,-0.447,-1.050,0.018,0.013,0.025
C10,-2.748,-1.316,-0.775,0.007,0.031,-0.025
O11,-2.647,-0.006,-0.190,-0.002,-0.019,-0.005
H12,2.636,2.215,0.252,-0.051,0.083,0.008
H13,3.055,1.714,1.906,-0.040,0.063,0.054
H14,1.493,2.716,1.611,1.662,-1.888,-0.902
H15,-0.582,1.004,0.916,0.003,0.002,0.004
H16,0.277,1.432,-0.558,0.005,-0.006,0.007
H17,0.424,-1.636,1.115,-0.009,-0.001,-0.002
H18,-1.550,0.073,-2.000,-0.002,0.004,-0.004
H19,-3.521,-1.416,-1.524,-0.004,-0.002,-0.001
H20,-2.619,-2.127,-0.076,0.001,-0.023,0.019

## N#CC/C=C\OC[N+](=O)[O-]

atom,x (Å),y (Å),z (Å),Fx (eV/Å),Fy (eV/Å),Fz (eV/Å)
N1,-3.589,0.760,2.412,-0.105,0.034,-0.005
C2,-2.529,0.374,2.161,0.417,-0.143,0.211
C3,-1.178,-0.093,1.839,1.606,-0.679,2.967
C4,-0.386,0.961,1.119,-0.035,-0.129,0.397
C5,0.128,0.791,-0.091,0.011,-0.100,-0.051
O6,-0.079,-0.368,-0.801,-0.002,0.029,0.033
C7,0.678,-0.510,-1.933,0.037,0.012,-0.035
N8,2.104,-0.941,-1.620,-0.019,0.001,0.006
O9,2.446,-1.016,-0.458,0.005,0.006,0.013
O10,2.790,-1.163,-2.602,0.005,-0.004,-0.016
H11,-1.255,-0.992,1.231,0.135,-0.092,0.244
H12,-0.538,-0.448,3.053,-2.018,1.072,-3.748
H13,-0.219,1.908,1.610,-0.018,-0.006,-0.018
H14,0.717,1.549,-0.591,-0.006,0.022,-0.009
H15,0.789,0.408,-2.510,-0.004,-0.014,0.015
H16,0.268,-1.305,-2.543,-0.010,-0.010,-0.004